Computed bond lengths and angles (isolated molecules, atoms numbered as in the SMILES, hydrogens last):

CO[C@H](N)CC(=O)O:

bond,length (Å)
C1-O2,1.410
O2-C3,1.420
C3-N4,1.438
C3-C5,1.513
C5-C6,1.503
C6=O7,1.203
C6-O8,1.348

angle,value (degrees)
C1-O2-C3,113.0
O2-C3-N4,115.0
O2-C3-C5,105.1
N4-C3-C5,110.0
C3-C5-C6,111.2
C5-C6-O7,125.4
C5-C6-O8,112.0
O7-C6-O8,122.6

CC(=O)Oc1cc(CO)cc(CN)n1:

bond,length (Å)
C1-C2,1.496
C2=O3,1.197
C2-O4,1.368
O4-C5,1.387
C5:C6,1.387
C6:C7,1.388
C7-C8,1.507
C8-O9,1.413
C7:C10,1.393
C10:C11,1.389
C11-C12,1.509
C12-N13,1.457
C11:N14,1.342
N14:C5,1.313

angle,value (degrees)
C1-C2-O3,126.5
C1-C2-O4,110.3
O3-C2-O4,123.2
C2-O4-C5,115.5
O4-C5-C6,118.3
O4-C5-N14,116.2
C6-C5-N14,125.4
C5-C6-C7,117.5
C6-C7-C8,120.5
C6-C7-C10,118.1
C8-C7-C10,121.3
C7-C8-O9,113.5
C7-C10-C11,119.4
C10-C11-C12,122.2

C#C[C@H]1NC(=O)[C@H]1S:

bond,length (Å)
C1#C2,1.205
C2-C3,1.455
C3-N4,1.466
N4-C5,1.374
C5=O6,1.196
C5-C7,1.545
C7-S8,1.781
C7-C3,1.573

angle,value (degrees)
C1-C2-C3,179.5
C2-C3-N4,114.8
C2-C3-C7,116.3
N4-C3-C7,86.6
C3-N4-C5,96.2
N4-C5-O6,133.1
N4-C5-C7,91.1
O6-C5-C7,135.8
C5-C7-S8,119.2
C5-C7-C3,85.3
S8-C7-C3,121.6